Calculated conformers (gas phase, atoms numbered as in the SMILES, hydrogens last, from a machine-learned potential, ±0.004 eV):

**CCO[C@]1(CCO)CC[C@H]2CCC[C@@H](C)C[C@H]21**

conformer: shape | ΔE (eV)
- 1: C1-C2-O3-C4 167°; C2-O3-C4-C5 -74°; O3-C4-C5-C6 -57°; C4-C5-C6-O7 65°; C5-C6-O7-H27 -50°; hydrogen bond O7-H···O3 1.95 Å | 0.000
- 2: C1-C2-O3-C4 -169°; C2-O3-C4-C5 75°; O3-C4-C5-C6 60°; C4-C5-C6-O7 180°; C5-C6-O7-H27 65° | 0.086
- 3: C1-C2-O3-C4 168°; C2-O3-C4-C5 163°; O3-C4-C5-C6 -71°; C4-C5-C6-O7 171°; C5-C6-O7-H27 -63° | 0.095
- 4: C1-C2-O3-C4 175°; C2-O3-C4-C5 -64°; O3-C4-C5-C6 -49°; C4-C5-C6-O7 -179°; C5-C6-O7-H27 -63° | 0.131

**CCO[C@]1(CCO)CC[C@H]2CCC[C@@H](C)C[C@@H]21**

- 1: C1-C2-O3-C4 174°; C2-O3-C4-C5 177°; O3-C4-C5-C6 -52°; C4-C5-C6-O7 76°; C5-C6-O7-H27 -47°; hydrogen bond O7-H···O3 1.94 Å | 0.000
- 2: C1-C2-O3-C4 -167°; C2-O3-C4-C5 77°; O3-C4-C5-C6 175°; C4-C5-C6-O7 -73°; C5-C6-O7-H27 -63° | 0.068
- 3: C1-C2-O3-C4 170°; C2-O3-C4-C5 51°; O3-C4-C5-C6 165°; C4-C5-C6-O7 175°; C5-C6-O7-H27 -59° | 0.090
- 4: C1-C2-O3-C4 178°; C2-O3-C4-C5 171°; O3-C4-C5-C6 -64°; C4-C5-C6-O7 180°; C5-C6-O7-H27 -66° | 0.095
- 5: C1-C2-O3-C4 165°; C2-O3-C4-C5 53°; O3-C4-C5-C6 174°; C4-C5-C6-O7 -81°; C5-C6-O7-H27 -59° | 0.107

**CCO[C@]1(CN)CCC[C@H](OCc2nc(OC)no2)C[C@H]1N**

- 1: C1-C2-O3-C4 -175°; C2-O3-C4-C5 68°; O3-C4-C5-N6 52°; C4-C5-N6-H30 -176°; C9-C10-O11-C12 177° | 0.000
- 2: C1-C2-O3-C4 -171°; C2-O3-C4-C5 -56°; O3-C4-C5-N6 -59°; C4-C5-N6-H30 54°; C9-C10-O11-C12 92° | 0.037
- 3: C1-C2-O3-C4 -175°; C2-O3-C4-C5 76°; O3-C4-C5-N6 -178°; C4-C5-N6-H30 -171°; C9-C10-O11-C12 173°; hydrogen bond N22-H···N6 2.14 Å | 0.093
- 4: C1-C2-O3-C4 -165°; C2-O3-C4-C5 -55°; O3-C4-C5-N6 -178°; C4-C5-N6-H30 79°; C9-C10-O11-C12 130°; hydrogen bond N22-H···N6 2.24 Å | 0.100
- 5: C1-C2-O3-C4 -167°; C2-O3-C4-C5 -170°; O3-C4-C5-N6 -174°; C4-C5-N6-H30 149°; C9-C10-O11-C12 76° | 0.144